**Conformers, computed (isolated molecules, atoms numbered as in the SMILES, hydrogens last, from a machine-learned potential, ±0.4 kJ/mol)**

**CS(=O)(=O)CC(=N)Oc1ccccc1**

conformer: shape | ΔE (kJ/mol)
1: C1-S2-C5-C6 75°; S2-C5-C6-N7 -82°; C5-C6-O8-C9 -165°; C6-O8-C9-C10 -101° | 0.00
2: C1-S2-C5-C6 58°; S2-C5-C6-N7 46°; C5-C6-O8-C9 -179°; C6-O8-C9-C10 74°; hydrogen bond N7-H···O3 2.22 Å | 9.67
3: C1-S2-C5-C6 -78°; S2-C5-C6-N7 -108°; C5-C6-O8-C9 -168°; C6-O8-C9-C10 -117° | 10.32

**c1csc(OC[C@@H]2CC[C@@H]3CCCCC[C@@H]32)n1**

1: S3-C4-O5-C6 179°; C4-O5-C6-C7 -179°; O5-C6-C7-C8 176° | 0.00
2: S3-C4-O5-C6 -176°; C4-O5-C6-C7 76°; O5-C6-C7-C8 169° | 0.91
3: S3-C4-O5-C6 180°; C4-O5-C6-C7 178°; O5-C6-C7-C8 -70° | 2.51
4: S3-C4-O5-C6 170°; C4-O5-C6-C7 -96°; O5-C6-C7-C8 -164° | 3.30
5: S3-C4-O5-C6 178°; C4-O5-C6-C7 -81°; O5-C6-C7-C8 -67° | 3.63

**c1csc(OC[C@@H]2CC[C@@H]3CCCCC[C@H]32)n1**

1: S3-C4-O5-C6 -179°; C4-O5-C6-C7 -179°; O5-C6-C7-C8 178° | 0.00
2: S3-C4-O5-C6 179°; C4-O5-C6-C7 179°; O5-C6-C7-C8 -63° | 0.84
3: S3-C4-O5-C6 178°; C4-O5-C6-C7 -81°; O5-C6-C7-C8 -62° | 1.47
4: S3-C4-O5-C6 -180°; C4-O5-C6-C7 -177°; O5-C6-C7-C8 61° | 1.71
5: S3-C4-O5-C6 180°; C4-O5-C6-C7 180°; O5-C6-C7-C8 -65° | 1.99

**c1csc(OC[C@@H]2CC[C@H]3CCCCC[C@@H]32)n1**

1: S3-C4-O5-C6 179°; C4-O5-C6-C7 -177°; O5-C6-C7-C8 -170° | 0.00
2: S3-C4-O5-C6 179°; C4-O5-C6-C7 -178°; O5-C6-C7-C8 -62° | 0.27
3: S3-C4-O5-C6 -177°; C4-O5-C6-C7 79°; O5-C6-C7-C8 -173° | 1.38
4: S3-C4-O5-C6 -179°; C4-O5-C6-C7 81°; O5-C6-C7-C8 -176° | 2.12
5: S3-C4-O5-C6 -180°; C4-O5-C6-C7 177°; O5-C6-C7-C8 -64° | 2.46